**Computed tautomeric equilibria (gas phase, 298.15 K, machine-learned potential, ±0.4 kcal/mol)**

tautomer A         tautomer B     ΔH (A to B) (kcal/mol)  ΔG (A to B) (kcal/mol)
NCc1cccc(=O)[nH]1  NCc1cccc(O)n1  0.6                     0.5
NCc1cccc(=S)[nH]1  NCc1cccc(S)n1  0.7                     -0.2